## Reaction thermochemistry (computed, gas phase, 298.15 K, ±1.8 to 4 kJ/mol)

reaction: type | reaction enthalpy (kJ/mol)
- C=C[SiH2]CS(=O)CCl + Cl = C=C[SiH2]CS(C)=O + ClCl: reverse of the chlorination of a saturated carbon | 105.7
- CS(=O)C[SiH2]CCCl = C=C[SiH2]CS(C)=O + Cl: reverse of the addition of hydrogen chloride to the C=C bond | 72.1
- C=C[SiH2]C(Cl)S(C)=O + Cl = C=C[SiH2]CS(C)=O + ClCl: reverse of the chlorination of a saturated carbon | 107.7
- CS(=O)C[SiH2]CCO = C=C[SiH2]CS(C)=O + O: reverse of the addition of water to the C=C bond | 57.4
- CS(=O)C[SiH2]C1CC=CCC1 = C=C[SiH2]CS(C)=O + C=CC=C: reverse of the Diels-Alder reaction with 1,3-butadiene | 156.1
- CC(Br)[SiH2]CS(C)=O = C=C[SiH2]CS(C)=O + Br: reverse of the addition of hydrogen bromide to the C=C bond | 80.8
- CS(=O)C[SiH2]C(Br)CBr = C=C[SiH2]CS(C)=O + BrBr: reverse of the addition of bromine to the C=C bond | 120.7
- CS(=O)C[SiH2]CCBr = C=C[SiH2]CS(C)=O + Br: reverse of the addition of hydrogen bromide to the C=C bond | 74.8
- CC=CC[SiH2]CCO = CC#CC[SiH2]CCO + [H][H]: reverse of the hydrogenation of the C#C bond to C=C | 150.9
- C#CC[SiH2]CCO + CC = CC#CC[SiH2]CCO + C: reverse of the exchange of groups with methane | -27.9
- CC#CC[SiH2]CC(O)Cl + Cl = CC#CC[SiH2]CCO + ClCl: reverse of the chlorination of a saturated carbon | 143.5
- OCC[SiH2]CC#CCCl + Cl = CC#CC[SiH2]CCO + ClCl: reverse of the chlorination of a saturated carbon | 107.2
- C=C[SiH2]CC#CC + O = CC#CC[SiH2]CCO: reverse of the loss of water | -45.0
- CC#CC[SiH2]CC=O + [H][H] = CC#CC[SiH2]CCO: reverse of the loss of hydrogen from the alcohol | -66.8
- CC#CC[SiH2]C + CCO = CC#CC[SiH2]CCO + C: reverse of the exchange of groups with methane | -6.7
- CC#CC[SiH2]N(C)CCl + Cl = CC#CC[SiH2]N(C)C + ClCl: reverse of the chlorination of a saturated carbon | 144.2
- CC#CC(Cl)[SiH2]N(C)C + Cl = CC#CC[SiH2]N(C)C + ClCl: reverse of the chlorination of a saturated carbon | 109.1
- CC#CC + C[SiH2]N(C)C = CC#CC[SiH2]N(C)C + C: reverse of the exchange of groups with methane | -9.4
- CC=CC[SiH2]N(C)C = CC#CC[SiH2]N(C)C + [H][H]: reverse of the hydrogenation of the C#C bond to C=C | 155.9
- ClCC#C[SiH2]CCl + Cl = CC#C[SiH2]CCl + ClCl: reverse of the chlorination of a saturated carbon | 96.2
- CC#C[SiH2]CO + Cl = CC#C[SiH2]CCl + O: reverse of the exchange of chlorine for hydroxyl | -38.1
- CC#C[SiH2]C(Cl)Cl + Cl = CC#C[SiH2]CCl + ClCl: reverse of the chlorination of a saturated carbon | 105.8
- C#C[SiH2]CCl + CC = CC#C[SiH2]CCl + C: reverse of the exchange of groups with methane | -35.7
- CC=C[SiH2]CCl = CC#C[SiH2]CCl + [H][H]: reverse of the hydrogenation of the C#C bond to C=C | 132.4
- CC=C[SiH2]Cc1ccc(C#N)cc1 = CC#C[SiH2]Cc1ccc(C#N)cc1 + [H][H]: reverse of the hydrogenation of the C#C bond to C=C | 132.2
- CC#C[SiH2]Cc1ccc(C#N)cc1[N+](=O)[O-] + O = CC#C[SiH2]Cc1ccc(C#N)cc1 + O[N+](=O)[O-]: reverse of the nitration of the aromatic ring with nitric acid | 114.7
- CC#C[SiH2]C(Cl)c1ccc(C#N)cc1 + Cl = CC#C[SiH2]Cc1ccc(C#N)cc1 + ClCl: reverse of the chlorination of a saturated carbon | 108.7
- CC#C[SiH2]C + Cc1ccc(C#N)cc1 = CC#C[SiH2]Cc1ccc(C#N)cc1 + C: reverse of the exchange of groups with methane | -8.8
- CC#C[SiH2]Cc1ccc(C#N)cc1Cl + Cl = CC#C[SiH2]Cc1ccc(C#N)cc1 + ClCl: reverse of the chlorination of the aromatic ring | 120.9
- CC#C[SiH2]Cc1ccc(C#N)c(Cl)c1 + Cl = CC#C[SiH2]Cc1ccc(C#N)cc1 + ClCl: reverse of the chlorination of the aromatic ring | 117.1
- CC#C[SiH2]Cc1ccc(C(N)=O)cc1 = CC#C[SiH2]Cc1ccc(C#N)cc1 + O: reverse of the addition of water to the C≡N bond | 71.8
- N#Cc1ccc(C[SiH2]C#CCCl)cc1 + Cl = CC#C[SiH2]Cc1ccc(C#N)cc1 + ClCl: reverse of the chlorination of a saturated carbon | 99.7
- CC(=O)C(Cl)C[SiH2]CF + Cl = CC(=O)CC[SiH2]CF + ClCl: reverse of the chlorination of a saturated carbon | 119.3
- CC=O + CCC[SiH2]CF = CC(=O)CC[SiH2]CF + C: reverse of the exchange of groups with methane | -48.4
- CC(CC[SiH2]CF)=NO + O = CC(=O)CC[SiH2]CF + NO: reverse of the oxime formation | 39.2
- CC(O)(C#N)CC[SiH2]CF = CC(=O)CC[SiH2]CF + C#N: reverse of the addition of hydrogen cyanide to the carbonyl group | 38.5
- CC(O)(O)CC[SiH2]CF = CC(=O)CC[SiH2]CF + O: reverse of the hydration of the carbonyl group | 14.4
- CC(C)=O + CC[SiH2]CF = CC(=O)CC[SiH2]CF + C: reverse of the exchange of groups with methane | -20.1
- CN=C(C)CC[SiH2]CF + O = CC(=O)CC[SiH2]CF + CN: reverse of the imine formation with methylamine | 1.6
- O=C(CCl)CC[SiH2]CF + Cl = CC(=O)CC[SiH2]CF + ClCl: reverse of the chlorination of a saturated carbon | 105.7
- CC(O)(O)CC[SiH2]c1ccc(Cl)cc1 = CC(=O)CC[SiH2]c1ccc(Cl)cc1 + O: reverse of the hydration of the carbonyl group | 18.3
- CC(=O)CC[SiH2]c1ccc(Cl)cc1Cl + Cl = CC(=O)CC[SiH2]c1ccc(Cl)cc1 + ClCl: reverse of the chlorination of the aromatic ring | 128.8
- CC(=O)C(Cl)C[SiH2]c1ccc(Cl)cc1 + Cl = CC(=O)CC[SiH2]c1ccc(Cl)cc1 + ClCl: reverse of the chlorination of a saturated carbon | 119.1
- COC(C)(O)CC[SiH2]c1ccc(Cl)cc1 = CC(=O)CC[SiH2]c1ccc(Cl)cc1 + CO: reverse of the addition of methanol to the carbonyl group | 34.3
- CC(=O)CC[SiH2]c1ccc(Cl)cc1[N+](=O)[O-] + O = CC(=O)CC[SiH2]c1ccc(Cl)cc1 + O[N+](=O)[O-]: reverse of the nitration of the aromatic ring with nitric acid | 133.5
- CC(C)=O + CC[SiH2]c1ccc(Cl)cc1 = CC(=O)CC[SiH2]c1ccc(Cl)cc1 + C: reverse of the exchange of groups with methane | -19.2
- CC(=O)CC[SiH2]c1ccc(Cl)c(Cl)c1 + Cl = CC(=O)CC[SiH2]c1ccc(Cl)cc1 + ClCl: reverse of the chlorination of the aromatic ring | 115.1
- CCC(C)=O + C[SiH2]c1ccc(Cl)cc1 = CC(=O)CC[SiH2]c1ccc(Cl)cc1 + C: reverse of the exchange of groups with methane | -7.5
- CN=C(C)C[SiH2]CC(C)C + O = CC(=O)C[SiH2]CC(C)C + CN: reverse of the imine formation with methylamine | -3.7
- CC(C)C[SiH2]CC(C)(O)O = CC(=O)C[SiH2]CC(C)C + O: reverse of the hydration of the carbonyl group | 14.3
- CC(C[SiH2]CC(C)C)=NO + O = CC(=O)C[SiH2]CC(C)C + NO: reverse of the oxime formation | 42.1
- CC(C)C + C[SiH2]CC(C)=O = CC(=O)C[SiH2]CC(C)C + C: reverse of the exchange of groups with methane | -0.9
- CC(=O)C[SiH2]C(Cl)C(C)C + Cl = CC(=O)C[SiH2]CC(C)C + ClCl: reverse of the chlorination of a saturated carbon | 119.9
- CC + CCC[SiH2]CC(C)=O = CC(=O)C[SiH2]CC(C)C + C: reverse of the exchange of groups with methane | -20.4
- COC(C)(O)C[SiH2]CC(C)C = CC(=O)C[SiH2]CC(C)C + CO: reverse of the addition of methanol to the carbonyl group | 24.3
- CC(C)C[SiH2]CC(C)(O)C#N = CC(=O)C[SiH2]CC(C)C + C#N: reverse of the addition of hydrogen cyanide to the carbonyl group | 33.5